Tautomers, computed (gas phase, 298.15 K, from a machine-learned potential, ±2 kJ/mol):

tautomer A: tautomer B; ΔH (A to B) (kJ/mol); ΔG (A to B) (kJ/mol); B at equilibrium (%)
- CC(=O)NCN(C)C(=O)C[N+](=O)[O-]: C=C(O)NCN(C)C(=O)C[N+](=O)[O-]; 109.3; 117.9; <1
- CC(=O)NCN(C)C(=O)C[N+](=O)[O-]: CC(O)=NCN(C)C(=O)C[N+](=O)[O-]; 44.8; 52.2; <1
- CC(=O)NCN(C)C(=O)C[N+](=O)[O-]: C=C(O)NCN(C)C(O)=C[N+](=O)[O-]; 136.8; 144.5; <1
- CC(=O)NCN(C)C(=O)C[N+](=O)[O-]: CC(O)=NCN(C)C(O)=C[N+](=O)[O-]; 78.6; 88.5; <1